Calculated enthalpies of isomers (isolated molecules, 298.15 K, from a machine-learned potential, ±0.011 eV):

C5H9NO2:

| isomer | ΔH relative to the lowest isomer listed (eV) |
| --- | --- |
| NCCO/C=C\C=O | 0.140 |
| NCCO/C=C/C=O | 0.000 |

C14H24FN4O2P:

| isomer | ΔH relative to the lowest isomer listed (eV) |
| --- | --- |
| CN[C@H]1CCNC[C@@H](F)[C@H]1[P@](C)[C@@H](C)C(=O)Nc1ccno1 | 0.081 |
| CN[C@H]1CCNC[C@H](F)[C@@H]1[P@@](C)[C@@H](C)C(=O)Nc1ccno1 | 0.052 |
| CN[C@H]1CCNC[C@H](F)[C@@H]1[P@](C)[C@@H](C)C(=O)Nc1ccno1 | 0.038 |
| CN[C@H]1CCNC[C@H](F)[C@H]1[P@](C)[C@@H](C)C(=O)Nc1ccno1 | 0.000 |